# Tautomers (calculated, gas phase, 298.15 K, machine-learned potential, ±1.9 kJ/mol)

tautomer A: tautomer B; ΔH (A to B) (kJ/mol); ΔG (A to B) (kJ/mol); B at equilibrium (%)
CC(=O)OC(CN)C(N)=O: CC(=O)OC(CN)=C(N)O; 87; 87; <1
CC(=O)OC(CN)C(N)=O: CC(=O)OC(CN)C(=N)O; 54; 51; <1
CC(=O)OC(CN)C(N)=O: C=C(O)OC(CN)C(N)=O; 95; 98; <1
CC(=O)OC(CN)C(N)=O: C=C(O)OC(CN)C(=N)O; 152; 156; <1
Oc1ccc(C2CC2)o1: O=C1CC=C(C2CC2)O1; -50; -48; >99
CP(C)C1CNC(C(=O)O)C1: CP(C)C1CNC(=C(O)O)C1; 102; 101; <1
CSC1CC(c2ccccc2)CCC1=O: CSC1=C(O)CCC(c2ccccc2)C1; 19; 20; <1
CSC1CC(c2ccccc2)CCC1=O: CSC1CC(c2ccccc2)CC=C1O; 35; 36; <1